**Bonds broken and formed, computed (isolated molecules, 298.15 K, bond dissociation enthalpies in kJ/mol, ±2 kJ/mol)**

C=CC1CCC(Br)CC1 + water, O → C=C(O)C1CCC(Br)CC1 + hydrogen, [H][H]
Broken: C-H in C=CC1CCC(Br)CC1 452.4, O-H in water, O 496.4
Formed: C-O in C=C(O)C1CCC(Br)CC1 456.9, H-H in hydrogen, [H][H] 435.4
ΔH = 948.8 - 892.3 = 56.5 kJ/mol